**Computed conformers of CCOC#C[C@@]12O[C@@H](CC)[C@@H](F)[C@H]1OC[C@H]2O (isolated molecules, atoms numbered as in the SMILES, hydrogens last, ±0.4 kJ/mol)**

conformer: shape | relative energy (kJ/mol)
1: C1-C2-O3-C4 -65°; O7-C8-C9-C10 -62°; C15-C16-O17-H34 73° | 0.00
2: C1-C2-O3-C4 67°; O7-C8-C9-C10 -63°; C15-C16-O17-H34 74° | 0.19
3: C1-C2-O3-C4 179°; O7-C8-C9-C10 -61°; C15-C16-O17-H34 74° | 3.17
4: C1-C2-O3-C4 -180°; O7-C8-C9-C10 -172°; C15-C16-O17-H34 73° | 7.72
5: C1-C2-O3-C4 -178°; O7-C8-C9-C10 -61°; C15-C16-O17-H34 75° | 7.79